## Calculated electron affinities of radicals (gas phase, 298.15 K, ±0.03 eV)

radical: anion, electron affinity (eV)
- NC(=O)c1ncncc1C([O])c1ccc2onnc2c1: NC(=O)c1ncncc1C([O-])c1ccc2onnc2c1, 3.128
- [NH]C(=O)c1nccnn1: [NH-]C(=O)c1nccnn1, 3.133
- [NH]C(=O)c1cnsc1: [NH-]C(=O)c1cnsc1, 3.317
- NC(=O)c1nc(C(O)OCB([O])O)ns1: NC(=O)c1nc(C(O)OCB([O-])O)ns1, 3.320
- NC(=O)c1nc(C([O])OCB(O)O)ns1: NC(=O)c1nc(C([O-])OCB(O)O)ns1, 3.388
- [NH]C(=O)c1nc(Cc2cccc3nc(F)cnc23)cs1: [NH-]C(=O)c1nc(Cc2cccc3nc(F)cnc23)cs1, 3.404
- [NH]C(=O)c1nnnc2c(Sc3ccccc3)cccc12: [NH-]C(=O)c1nnnc2c(Sc3ccccc3)cccc12, 3.515
- [NH]C(=O)c1nncs1: [NH-]C(=O)c1nncs1, 3.540
- [NH]C(=O)c1nnco1: [NH-]C(=O)c1nnco1, 3.544
- [NH]C(=O)c1nncc(NC(=O)c2ncnc(C=O)n2)n1: [NH-]C(=O)c1nncc(NC(=O)c2ncnc(C=O)n2)n1, 3.602
- NC(=O)c1ncsc1C(=O)[N]c1ccccc1: NC(=O)c1ncsc1C(=O)[N-]c1ccccc1, 3.603
- [NH]C(=O)c1nncc2cnc(C=O)nc12: [NH-]C(=O)c1nncc2cnc(C=O)nc12, 3.660
- [NH]C(=O)c1nncc2nn[nH]c12: [NH-]C(=O)c1nncc2nn[nH]c12, 3.819
- [NH]C(=O)c1nc(C(O)OCB(O)O)ns1: [NH-]C(=O)c1nc(C(O)OCB(O)O)ns1, 3.896
- [NH]C(=O)c1ncsc1C(=O)Nc1ccccc1: [NH-]C(=O)c1ncsc1C(=O)Nc1ccccc1, 3.911
- [NH]C(=O)c1ncncc1C(O)c1ccc2onnc2c1: [NH-]C(=O)c1ncncc1C(O)c1ccc2onnc2c1, 4.020
- NC(=O)c1nncc([N]C(=O)c2ncnc(C=O)n2)n1: NC(=O)c1nncc([N-]C(=O)c2ncnc(C=O)n2)n1, 4.438
- NC(=O)c1nncc2c1[N]N=N2: NC(=O)c1nncc2nn[n-]c12, 4.694